Proton affinities, computed (isolated molecules, 298.15 K, machine-learned potential, ±2 kJ/mol)

**CC(=O)NC1CCCC(c2ccccc2)O1**

| ion formed | atom | proton affinity (kJ/mol) |
| --- | --- | --- |
| CC(=[OH+])NC1CCCC(c2ccccc2)O1 | O | 935 |

**CC(=O)OC1CCCC(Br)O1**

| ion formed | atom | proton affinity (kJ/mol) |
| --- | --- | --- |
| CC(=[OH+])OC1CCCC(Br)O1 | O | 854 |
| CC(=O)[OH+]C1CCCC(Br)O1 | O | 766 |

**CC(=O)OC1CCCC(C#N)O1**

| ion formed | atom | proton affinity (kJ/mol) |
| --- | --- | --- |
| CC(=[OH+])OC1CCCC(C#N)O1 | O | 822 |
| CC(=O)OC1CCCC(C#N)[OH+]1 | O | 808 |
| CC(=O)OC1CCCC(C#[NH+])O1 | N | 791 |

**CC(=O)OC1CCCC(C(C)(C)C)O1**

| ion formed | atom | proton affinity (kJ/mol) |
| --- | --- | --- |
| CC(=[OH+])OC1CCCC(C(C)(C)C)O1 | O | 883 |
| CC(=O)OC1CCCC(C(C)(C)C)[OH+]1 | O | 876 |

**CC(=O)OC1CCCC(C(C)=O)O1**

| ion formed | atom | proton affinity (kJ/mol) |
| --- | --- | --- |
| CC(=O)OC1CCCC(C(C)=O)[OH+]1 | O | 855 |

**CC(=O)OC1CCCC(C)O1**

| ion formed | atom | proton affinity (kJ/mol) |
| --- | --- | --- |
| CC(=[OH+])OC1CCCC(C)O1 | O | 872 |
| CC(=O)OC1CCCC(C)[OH+]1 | O | 868 |